# Computed bonds broken and formed (isolated molecules, 298.15 K, bond dissociation enthalpies in kJ/mol, ±1.9 kJ/mol)

O=CCC(=O)[N+](=O)[O-] + chlorine (ClCl) -> O=CC(Cl)C(=O)[N+](=O)[O-] + hydrogen chloride (Cl)
Broken: C-H in O=CCC(=O)[N+](=O)[O-] 397, Cl-Cl in chlorine (ClCl) 242
Formed: C-Cl in O=CC(Cl)C(=O)[N+](=O)[O-] 300, H-Cl in hydrogen chloride (Cl) 431
ΔH = 639 - 731 = -92 kJ/mol

O=CCC(F)(F)F + hydrogen sulfide (S) -> O=C(S)CC(F)(F)F + hydrogen ([H][H])
Broken: C-H in O=CCC(F)(F)F 377, S-H in hydrogen sulfide (S) 380
Formed: C-S in O=C(S)CC(F)(F)F 307, H-H in hydrogen ([H][H]) 435
ΔH = 757 - 742 = 15 kJ/mol

O=CCC(F)F + bromine (BrBr) -> FC(F)Br + O=CCBr
Broken: C-C in O=CCC(F)F 363, Br-Br in bromine (BrBr) 192
Formed: C-Br in FC(F)Br 293, C-Br in O=CCBr 256
ΔH = 555 - 549 = 6 kJ/mol

O=CCS + ammonia (N) -> NCS + formaldehyde (C=O)
Broken: C-C in O=CCS 321, N-H in ammonia (N) 449
Formed: C-N in NCS 339, C-H in formaldehyde (C=O) 368
ΔH = 770 - 707 = 63 kJ/mol

O=CCc1ccco1 + chloromethane (CCl) -> 2-methylfuran (Cc1ccco1) + O=CCCl
Broken: C-C in O=CCc1ccco1 435, C-Cl in chloromethane (CCl) 350
Formed: C-C in 2-methylfuran (Cc1ccco1) 472, C-Cl in O=CCCl 312
ΔH = 785 - 784 = 1 kJ/mol